Calculated positions (bohr), relaxed molecules. Atoms in the order of the SMILES, hydrogens last

## O=[N+]([O-])N1CCN(C(F)(F)F)CC1

Angles: O1–N2–O3 126°, O1–N2–N4 117°, O3–N2–N4 117°, N2–N4–C5 114°, N2–N4–C13 114°, C5–N4–C13 115°, N4–C5–C6 109°, C5–C6–N7 109°, C6–N7–C8 113°, C6–N7–C12 110°, C8–N7–C12 113°, N7–C8–F9 111°, N7–C8–F10 111°, N7–C8–F11 114°, F9–C8–F10 108°, F9–C8–F11 106°, F10–C8–F11 106°, N7–C12–C13 109°, N4–C13–C12 109°

21
O=[N+]([O-])N1CCN(C(F)(F)F)CC1
O -5.668 -3.194 2.131
N -5.255 -1.214 1.031
O -6.815 0.394 0.502
N -2.787 -0.800 0.204
C -2.185 1.858 -0.225
C 0.358 2.017 -1.525
N 2.255 0.729 0.017
C 4.741 1.154 -0.800
F 6.388 0.048 0.745
F 5.246 3.617 -0.873
F 5.230 0.249 -3.142
C 1.627 -1.950 0.272
C -0.883 -2.210 1.617
H -3.636 2.669 -1.424
H -2.138 2.887 1.568
H 0.230 1.164 -3.407
H 0.877 3.993 -1.726
H 3.079 -2.880 1.388
H 1.517 -2.866 -1.583
H -1.442 -4.179 1.679
H -0.736 -1.488 3.550

## C[Si](C)(C)C[C@@](N)(Br)C#N

Angles: C1–Si2–C3 109°, C1–Si2–C4 110°, C1–Si2–C5 105°, C3–Si2–C4 110°, C3–Si2–C5 110°, C4–Si2–C5 112°, Si2–C5–C6 117°, C5–C6–N7 112°, C5–C6–Br8 108°, C5–C6–C9 112°, N7–C6–Br8 112°, N7–C6–C9 110°, Br8–C6–C9 103°, C6–C9–N10 179°

23
C[Si](C)(C)C[C@@](N)(Br)C#N
C 3.469 2.861 -2.088
Si 1.624 0.440 -0.302
C 2.780 0.313 3.028
C 1.947 -2.715 -1.824
C -1.775 1.626 -0.359
C -3.810 -0.277 0.300
N -3.344 -1.497 2.633
Br -7.191 1.590 0.311
C -4.168 -2.168 -1.695
N -4.399 -3.660 -3.272
H 5.477 2.396 -2.081
H 2.856 2.970 -4.053
H 3.260 4.735 -1.254
H 4.789 -0.147 3.062
H 2.544 2.124 3.984
H 1.787 -1.133 4.109
H 0.925 -4.168 -0.783
H 3.939 -3.248 -1.871
H 1.244 -2.717 -3.760
H -2.193 2.420 -2.215
H -1.919 3.190 0.984
H -4.736 -2.716 3.110
H -3.113 -0.220 4.035

## O=C(O)CBCC(F)F

Angles: O1–C2–O3 122°, O1–C2–C4 125°, O3–C2–C4 112°, C2–C4–B5 114°, C4–B5–C6 122°, B5–C6–C7 115°, C6–C7–F8 110°, C6–C7–F9 111°, F8–C7–F9 107°

16
O=C(O)CBCC(F)F
O -0.682 3.405 3.666
C 0.768 3.339 1.915
O 0.769 5.106 0.073
C 2.653 1.299 1.436
B 1.502 -1.107 0.132
C -1.374 -1.327 -0.491
C -2.078 -3.525 -2.131
F -0.966 -3.276 -4.444
F -4.615 -3.593 -2.540
H -0.551 6.291 0.503
H 3.431 0.680 3.245
H 4.231 1.986 0.300
H 2.901 -2.827 -0.274
H -2.357 -1.502 1.327
H -2.114 0.402 -1.343
H -1.519 -5.355 -1.369

## O=C(O)CCSCCO

Angles: O1–C2–O3 123°, O1–C2–C4 126°, O3–C2–C4 111°, C2–C4–C5 112°, C4–C5–S6 109°, C5–S6–C7 100°, S6–C7–C8 113°, C7–C8–O9 112°

19
O=C(O)CCSCCO
O 2.561 1.891 -5.209
C 0.387 2.516 -4.996
O -0.766 4.090 -6.635
C -1.386 1.687 -2.937
C -0.103 -0.089 -1.091
S -2.386 -1.046 1.264
C -0.455 -3.170 3.116
C 1.422 -1.788 4.792
O 0.208 -0.119 6.479
H 0.482 4.529 -7.891
H -3.021 0.795 -3.822
H -2.093 3.373 -1.987
H 1.497 0.850 -0.204
H 0.598 -1.759 -2.071
H -1.777 -4.230 4.283
H 0.503 -4.486 1.852
H 2.812 -0.788 3.631
H 2.439 -3.155 5.947
H -0.923 0.898 5.480

## COc1ccc(-c2cccnc2NC(C)=O)cc1

Angles: C1–O2–C3 117°, O2–C3–C4 116°, O2–C3–C18 124°, C4–C3–C18 120°, C3–C4–C5 120°, C4–C5–C6 121°, C5–C6–C7 120°, C5–C6–C17 118°, C7–C6–C17 122°, C6–C7–C8 120°, C6–C7–C12 123°, C8–C7–C12 117°, C7–C8–C9 120°, C8–C9–C10 118°, C9–C10–N11 124°, C10–N11–C12 118°, C7–C12–N11 123°, C7–C12–N13 118°, N11–C12–N13 119°, C12–N13–C14 132°, N13–C14–C15 120°, N13–C14–O16 118°, C15–C14–O16 122°, C6–C17–C18 122°, C3–C18–C17 120°

32
COc1ccc(-c2cccnc2NC(C)=O)cc1
C -8.774 -4.739 0.132
O -8.363 -2.165 0.733
C -5.928 -1.382 0.886
C -5.573 1.169 1.460
C -3.159 2.147 1.644
C -1.030 0.621 1.263
C 1.540 1.691 1.541
C 2.214 2.967 3.730
C 4.637 3.949 4.005
C 6.317 3.608 2.037
N 5.720 2.439 -0.124
C 3.402 1.514 -0.371
N 2.739 0.376 -2.647
C 4.147 -0.385 -4.722
C 6.969 -0.133 -4.687
O 3.015 -1.281 -6.509
C -1.416 -1.921 0.701
C -3.837 -2.935 0.509
H -7.974 -5.978 1.574
H -7.963 -5.211 -1.706
H -10.806 -4.985 0.066
H -7.218 2.348 1.736
H -2.905 4.133 2.067
H 0.837 3.148 5.230
H 5.203 4.931 5.702
H 8.233 4.314 2.157
H 0.886 0.003 -2.879
H 7.504 1.850 -4.661
H 7.767 -0.974 -2.991
H 7.680 -1.055 -6.374
H 0.194 -3.152 0.425
H -4.055 -4.915 0.074

## C1=C[C@H]([C@@H]2CO2)C=C[C@H]1C1CCC1

Angles: C2–C1–C9 124°, C1–C2–C3 124°, C2–C3–C4 110°, C2–C3–C7 112°, C4–C3–C7 110°, C3–C4–C5 121°, C3–C4–O6 116°, C5–C4–O6 59°, C4–C5–O6 59°, C4–O6–C5 61°, C3–C7–C8 124°, C7–C8–C9 124°, C1–C9–C8 112°, C1–C9–C10 111°, C8–C9–C10 111°, C9–C10–C11 119°, C9–C10–C13 119°, C11–C10–C13 88°, C10–C11–C12 88°, C11–C12–C13 88°, C10–C13–C12 88°

C3 [C@H]: H16, C4, C7 anticlockwise seen from C2

29
C1=C[C@H]([C@@H]2CO2)C=C[C@H]1C1CCC1
C -0.051 -2.457 0.726
C -2.389 -2.163 1.619
C -4.051 0.043 0.980
C -6.508 -0.871 -0.155
C -8.886 0.447 0.316
O -8.315 -1.878 1.577
C -2.787 1.865 -0.787
C -0.447 1.562 -1.671
C 1.252 -0.586 -0.954
C 3.661 0.398 0.292
C 5.869 -1.461 0.736
C 7.708 0.696 0.040
C 5.487 2.041 -1.291
H 1.027 -4.114 1.264
H -3.199 -3.579 2.854
H -4.565 1.027 2.728
H -6.320 -1.954 -1.887
H -10.402 0.333 -1.050
H -8.878 2.100 1.523
H -3.887 3.493 -1.370
H 0.331 2.962 -2.948
H 1.854 -1.557 -2.688
H 3.175 1.364 2.048
H 5.873 -2.934 -0.708
H 6.047 -2.335 2.588
H 9.360 0.223 -1.087
H 8.310 1.731 1.713
H 5.387 1.518 -3.285
H 5.345 4.085 -1.123